## Computed geometry (isolated molecules, Å, at the energy minimum)

17
C8H6N2O
H -0.8383 -2.9799 0.8672
H 1.7617 -3.8218 0.6494
H -2.0856 1.6644 -0.0649
H 0.9785 1.5051 -0.5713
C 0.0092 -1.0727 0.2483
H -2.0312 -0.6218 0.4789
C -1.1288 1.1598 -0.1081
H 3.1223 -1.5872 -0.1355
C 2.0821 -1.7502 0.0766
O 1.2751 -0.6675 -0.0621
C -1.0929 -0.1553 0.2066
C -1.2191 3.8651 -0.6985
C 0.0042 1.9674 -0.4978
C 0.0204 -2.3997 0.5787
N -2.1914 4.5013 -0.6582
C 1.3707 -2.8375 0.4665
N -0.0369 3.2304 -0.7757

Structure: N#C/N=C\C=C/c1ccco1

17
C8H6N2O
C -2.1222 1.1499 1.3443
C 1.2348 -2.1597 -0.2219
H 2.9998 -2.8006 -1.4600
C -0.4916 -0.4615 0.5832
H 0.9511 -3.0273 0.3472
C 0.6247 -0.9370 -0.1740
N -2.7073 2.3004 1.4061
C 2.2998 -2.0424 -1.1599
N -1.8835 4.2112 0.0129
O 1.2487 -0.0741 -1.0248
C -2.2278 3.2938 0.6387
C 2.2581 -0.7619 -1.6108
H -0.5529 1.5421 -0.1161
C -0.9896 0.7921 0.5308
H 2.8501 -0.2112 -2.3179
H -0.9493 -1.1918 1.2402
H -2.5429 0.3781 1.9820

Structure: N#C/N=C\C=C\c1ccco1